# Conformers, calculated (isolated molecules, atoms numbered as in the SMILES, hydrogens last, from a machine-learned potential, ±0.4 kJ/mol)

## CCC[C@H](O)CC#N

{"conformer": "1", "shape": "C1-C2-C3-C4 -179°; C2-C3-C4-O5 -63°; C3-C4-O5-H17 175°; C3-C4-C6-C7 178°", "relative_energy_kj_per_mol": 0.0}
{"conformer": "2", "shape": "C1-C2-C3-C4 178°; C2-C3-C4-O5 -62°; C3-C4-O5-H17 -59°; C3-C4-C6-C7 63°", "relative_energy_kj_per_mol": 1.8}
{"conformer": "3", "shape": "C1-C2-C3-C4 174°; C2-C3-C4-O5 -177°; C3-C4-O5-H17 -55°; C3-C4-C6-C7 58°", "relative_energy_kj_per_mol": 1.9}
{"conformer": "4", "shape": "C1-C2-C3-C4 179°; C2-C3-C4-O5 -66°; C3-C4-O5-H17 166°; C3-C4-C6-C7 -65°", "relative_energy_kj_per_mol": 4.8}
{"conformer": "5", "shape": "C1-C2-C3-C4 -63°; C2-C3-C4-O5 -62°; C3-C4-O5-H17 57°; C3-C4-C6-C7 -64°", "relative_energy_kj_per_mol": 5.1}

## NCn1cccn1

{"conformer": "1", "shape": "H8-N1-C2-N3 60°; N1-C2-N3-C4 106°", "relative_energy_kj_per_mol": 0.0}
{"conformer": "2", "shape": "H8-N1-C2-N3 -68°; N1-C2-N3-C4 -84°", "relative_energy_kj_per_mol": 10.0}

## N#C[C@H]1CC[C@@H](c2ccc(Cl)cc2)C1

{"conformer": "1", "shape": "C5-C6-C7-C8 64°", "relative_energy_kj_per_mol": 0.0}
{"conformer": "2", "shape": "C5-C6-C7-C8 -120°", "relative_energy_kj_per_mol": 2.6}

## Nc1nc([C@H](F)[C@H](O)C=O)c(OC(F)(F)F)n1C(F)(F)F

{"conformer": "1", "shape": "H22-N1-C2-N3 -144°; N3-C4-C5-F6 67°; C4-C5-C7-O8 -161°; C5-C7-O8-H26 -122°; C5-C7-C9-O10 124°; hydrogen bond O8-H···O10 2.00 Å", "relative_energy_kj_per_mol": 0.0}
{"conformer": "2", "shape": "H22-N1-C2-N3 -146°; N3-C4-C5-F6 83°; C4-C5-C7-O8 61°; C5-C7-O8-H26 -46°; C5-C7-C9-O10 -30°; hydrogen bond O8-H···N3 1.97 Å", "relative_energy_kj_per_mol": 2.3}
{"conformer": "3", "shape": "H22-N1-C2-N3 -152°; N3-C4-C5-F6 60°; C4-C5-C7-O8 -163°; C5-C7-O8-H26 -121°; C5-C7-C9-O10 124°; hydrogen bond O8-H···O10 2.01 Å", "relative_energy_kj_per_mol": 3.5}
{"conformer": "4", "shape": "H22-N1-C2-N3 -141°; N3-C4-C5-F6 -99°; C4-C5-C7-O8 -56°; C5-C7-O8-H26 -122°; C5-C7-C9-O10 122°; hydrogen bond O8-H···O10 2.02 Å", "relative_energy_kj_per_mol": 6.7}
{"conformer": "5", "shape": "H22-N1-C2-N3 -143°; N3-C4-C5-F6 -177°; C4-C5-C7-O8 57°; C5-C7-O8-H26 -131°; C5-C7-C9-O10 133°; hydrogen bond O8-H···O10 2.03 Å", "relative_energy_kj_per_mol": 7.9}

## Nc1nc([C@H](F)[C@@H](O)C=O)c(OC(F)(F)F)n1C(F)(F)F

{"conformer": "1", "shape": "H22-N1-C2-N3 -142°; N3-C4-C5-F6 67°; C4-C5-C7-O8 -68°; C5-C7-O8-H26 132°; C5-C7-C9-O10 -133°; hydrogen bond O8-H···O10 2.02 Å", "relative_energy_kj_per_mol": 0.0}
{"conformer": "2", "shape": "H22-N1-C2-N3 152°; N3-C4-C5-F6 72°; C4-C5-C7-O8 -69°; C5-C7-O8-H26 134°; C5-C7-C9-O10 -134°; hydrogen bond O8-H···O10 2.02 Å", "relative_energy_kj_per_mol": 1.8}
{"conformer": "3", "shape": "H22-N1-C2-N3 -145°; N3-C4-C5-F6 75°; C4-C5-C7-O8 64°; C5-C7-O8-H26 -45°; C5-C7-C9-O10 52°; hydrogen bond O8-H···N3 2.01 Å", "relative_energy_kj_per_mol": 5.3}
{"conformer": "4", "shape": "H22-N1-C2-N3 10°; N3-C4-C5-F6 80°; C4-C5-C7-O8 -176°; C5-C7-O8-H26 121°; C5-C7-C9-O10 -120°; hydrogen bond O8-H···O10 2.03 Å", "relative_energy_kj_per_mol": 9.6}
{"conformer": "5", "shape": "H22-N1-C2-N3 -142°; N3-C4-C5-F6 176°; C4-C5-C7-O8 56°; C5-C7-O8-H26 117°; C5-C7-C9-O10 -124°; hydrogen bond O8-H···O10 2.06 Å", "relative_energy_kj_per_mol": 11.4}

## NC(=O)C/C(CCO)=N/O

{"conformer": "1", "shape": "H11-N1-C2-O3 -165°; N1-C2-C4-C5 -77°; C2-C4-C5-C6 -93°; C4-C5-C6-C7 52°; C5-C6-C7-O8 -73°; hydrogen bond O8-H···O3 1.87 Å", "relative_energy_kj_per_mol": 0.0}
{"conformer": "2", "shape": "H11-N1-C2-O3 3°; N1-C2-C4-C5 103°; C2-C4-C5-C6 53°; C4-C5-C6-C7 63°; C5-C6-C7-O8 -59°; hydrogen bond O8-H···O3 1.95 Å", "relative_energy_kj_per_mol": 3.5}
{"conformer": "3", "shape": "H11-N1-C2-O3 -165°; N1-C2-C4-C5 -94°; C2-C4-C5-C6 -63°; C4-C5-C6-C7 107°; C5-C6-C7-O8 -55°; hydrogen bond O8-H···O3 2.13 Å", "relative_energy_kj_per_mol": 3.8}
{"conformer": "4", "shape": "H11-N1-C2-O3 165°; N1-C2-C4-C5 95°; C2-C4-C5-C6 -49°; C4-C5-C6-C7 -79°; C5-C6-C7-O8 68°; hydrogen bond N1-H···O8 2.14 Å", "relative_energy_kj_per_mol": 11.1}